**Computed conformers (gas phase, atoms numbered as in the SMILES, hydrogens last, ±0.4 kJ/mol)**

C#C[C@@H]1CC[C@@H](C(C)(C)C)[C@H]2[C@@H]3CCCC[C@@H]3CO[C@H]21

{"conformer": "1", "shape": "C5-C6-C7-C8 177°", "relative_energy_kj_per_mol": 0.00}
{"conformer": "2", "shape": "C5-C6-C7-C8 177°", "relative_energy_kj_per_mol": 4.63}
{"conformer": "3", "shape": "C5-C6-C7-C8 59°", "relative_energy_kj_per_mol": 14.92}
{"conformer": "4", "shape": "C5-C6-C7-C8 70°", "relative_energy_kj_per_mol": 25.52}

C#C[C@@H]1CC[C@@H](C(C)(C)C)[C@H]2[C@H]3CCCC[C@H]3CO[C@@H]21

{"conformer": "1", "shape": "C5-C6-C7-C8 -61°", "relative_energy_kj_per_mol": 0.00}
{"conformer": "2", "shape": "C5-C6-C7-C8 -32°; C2 on C3 axial; C7 on C6 axial; C12 on C11 equatorial; O19 on C20 equatorial; C6 on C11 equatorial; C13 on C12 axial; C16 on C17 equatorial; C3 on C20 equatorial; C11 on C12 equatorial; C18 on C17 axial", "relative_energy_kj_per_mol": 17.44}

C#C[C@@H]1CC[C@H](C(C)=O)[C@@](CCOC)(Oc2cnncn2)S1

{"conformer": "1", "shape": "C5-C6-C7-C8 125°; C6-C10-C11-C12 72°; C10-C11-C12-O13 -165°; C11-C12-O13-C14 -176°; C6-C10-O15-C16 177°; C2 on C3 equatorial; C7 on C6 axial; C11 on C10 equatorial; O15 on C10 axial", "relative_energy_kj_per_mol": 0.00}
{"conformer": "2", "shape": "C5-C6-C7-C8 123°; C6-C10-C11-C12 71°; C10-C11-C12-O13 -165°; C11-C12-O13-C14 -73°; C6-C10-O15-C16 177°; C2 on C3 equatorial; C7 on C6 axial; C11 on C10 equatorial; O15 on C10 axial", "relative_energy_kj_per_mol": 3.40}
{"conformer": "3", "shape": "C5-C6-C7-C8 78°; C6-C10-C11-C12 58°; C10-C11-C12-O13 -67°; C11-C12-O13-C14 176°; C6-C10-O15-C16 -40°; C2 on C3 equatorial; C7 on C6 axial; C11 on C10 equatorial; O15 on C10 axial", "relative_energy_kj_per_mol": 3.56}
{"conformer": "4", "shape": "C5-C6-C7-C8 -56°; C6-C10-C11-C12 65°; C10-C11-C12-O13 172°; C11-C12-O13-C14 -81°; C6-C10-O15-C16 -179°; C2 on C3 equatorial; C7 on C6 axial; C11 on C10 equatorial; O15 on C10 axial", "relative_energy_kj_per_mol": 5.13}
{"conformer": "5", "shape": "C5-C6-C7-C8 -51°; C6-C10-C11-C12 168°; C10-C11-C12-O13 -78°; C11-C12-O13-C14 -81°; C6-C10-O15-C16 -69°", "relative_energy_kj_per_mol": 14.58}

C#C[C@@H]1CC[C@H](C(C)=O)[C@](CCOC)(Oc2cnncn2)S1

{"conformer": "1", "shape": "C5-C6-C7-C8 -49°; C6-C10-C11-C12 -55°; C10-C11-C12-O13 -44°; C11-C12-O13-C14 177°; C6-C10-O15-C16 -178°; C2 on C3 axial; C7 on C6 equatorial; C11 on C10 equatorial; O15 on C10 axial", "relative_energy_kj_per_mol": 0.00}
{"conformer": "2", "shape": "C5-C6-C7-C8 -31°; C6-C10-C11-C12 78°; C10-C11-C12-O13 -59°; C11-C12-O13-C14 179°; C6-C10-O15-C16 -171°; C2 on C3 axial; C7 on C6 equatorial; C11 on C10 equatorial; O15 on C10 axial", "relative_energy_kj_per_mol": 2.58}
{"conformer": "3", "shape": "C5-C6-C7-C8 94°; C6-C10-C11-C12 -68°; C10-C11-C12-O13 86°; C11-C12-O13-C14 82°; C6-C10-O15-C16 -177°; C2 on C3 axial; C7 on C6 equatorial; C11 on C10 equatorial; O15 on C10 axial", "relative_energy_kj_per_mol": 6.13}
{"conformer": "4", "shape": "C5-C6-C7-C8 81°; C6-C10-C11-C12 57°; C10-C11-C12-O13 -69°; C11-C12-O13-C14 -176°; C6-C10-O15-C16 -174°", "relative_energy_kj_per_mol": 6.28}
{"conformer": "5", "shape": "C5-C6-C7-C8 123°; C6-C10-C11-C12 -77°; C10-C11-C12-O13 -76°; C11-C12-O13-C14 175°; C6-C10-O15-C16 -175°; C2 on C3 axial; C7 on C6 equatorial; C11 on C10 equatorial; O15 on C10 axial", "relative_energy_kj_per_mol": 6.30}

C#C[C@@H]1CC[C@](C(C)C)(N(C)C)S1

{"conformer": "1", "shape": "C5-C6-C7-C8 57°; C5-C6-N10-C11 -52°", "relative_energy_kj_per_mol": 0.00}
{"conformer": "2", "shape": "C5-C6-C7-C8 50°; C5-C6-N10-C11 178°", "relative_energy_kj_per_mol": 2.48}
{"conformer": "3", "shape": "C5-C6-C7-C8 178°; C5-C6-N10-C11 -59°", "relative_energy_kj_per_mol": 9.19}
{"conformer": "4", "shape": "C5-C6-C7-C8 59°; C5-C6-N10-C11 -52°", "relative_energy_kj_per_mol": 11.76}
{"conformer": "5", "shape": "C5-C6-C7-C8 162°; C5-C6-N10-C11 -176°", "relative_energy_kj_per_mol": 14.33}

C#C[C@@H]1CC[C@@H](C(C)C)[C@@H]([Si](C)(C)C)[C@H]2CC[C@@]2(NO)C1

{"conformer": "1", "shape": "C5-C6-C7-C8 -54°; C6-C10-Si11-C12 -45°; C17-C18-N19-O20 -41°; C18-N19-O20-H52 -124°", "relative_energy_kj_per_mol": 0.00}
{"conformer": "2", "shape": "C5-C6-C7-C8 -60°; C6-C10-Si11-C12 -28°; C17-C18-N19-O20 -40°; C18-N19-O20-H52 -127°", "relative_energy_kj_per_mol": 2.86}
{"conformer": "3", "shape": "C5-C6-C7-C8 72°; C6-C10-Si11-C12 -41°; C17-C18-N19-O20 58°; C18-N19-O20-H52 124°", "relative_energy_kj_per_mol": 3.42}
{"conformer": "4", "shape": "C5-C6-C7-C8 -69°; C6-C10-Si11-C12 86°; C17-C18-N19-O20 -39°; C18-N19-O20-H52 -127°", "relative_energy_kj_per_mol": 4.27}
{"conformer": "5", "shape": "C5-C6-C7-C8 -5°; C6-C10-Si11-C12 73°; C17-C18-N19-O20 -176°; C18-N19-O20-H52 123°", "relative_energy_kj_per_mol": 11.36}